# Computed reaction energies (gas phase, 298.15 K, ±2 kJ/mol)

| reaction | type | ΔH (kJ/mol) | Gibbs energy of reaction (kJ/mol) |
| --- | --- | --- | --- |
| C=CC1COC1=O + [H][H] (hydrogen) ⇌ CCC1COC1=O | hydrogenation of the C=C bond | -131 | -94 |
| C=CCC1COC1=O + ClCl (chlorine) ⇌ C=CCC1C(=O)OC1Cl + Cl (hydrogen chloride) | chlorination of a saturated carbon | -126 | -125 |
| CC(=O)OC1COC1=O + ClCl (chlorine) ⇌ CC(=O)OC1C(=O)OC1Cl + Cl (hydrogen chloride) | chlorination of a saturated carbon | -122 | -119 |
| CC1COC1=O + ClCl (chlorine) ⇌ CC1(Cl)COC1=O + Cl (hydrogen chloride) | chlorination of a saturated carbon | -115 | -113 |